Bond dissociation enthalpies (calculated, isolated molecules, 298.15 K, ±0.5 kcal/mol):

C#CCCC(=O)OCC=C:

| bond | radicals formed | bond dissociation enthalpy (kcal/mol) |
| --- | --- | --- |
| C-H | [C]#CCCC(=O)OCC=C + [H] | 133.3 |
| C-C | [C]#C + [CH2]CC(=O)OCC=C | 124.9 |
| C-H | [CH]=CCOC(=O)CCC#C + [H] | 111.6 |
| C-H | C#CCCC(=O)OC[C]=C + [H] | 109.6 |
| C-O | C#CCC[C]=O + C=CC[O] | 100.2 |
| C-C | C#CCCC(=O)O[CH2] + [CH]=C | 99.4 |
| C-H | C#CC[CH]C(=O)OCC=C + [H] | 95.3 |
| C-C | C#CC[CH2] + C=CCO[C]=O | 94.2 |
| C-H | C#C[CH]CC(=O)OCC=C + [H] | 89.6 |
| C-H | C#CCCC(=O)O[CH]C=C + [H] | 83.3 |
| C-C | C#C[CH2] + [CH2]C(=O)OCC=C | 75.1 |
| C-O | C#CCCC([O])=O + [CH2]C=C | 74.8 |

C#CCCC(=O)OCCO:

| bond | radicals formed | bond dissociation enthalpy (kcal/mol) |
| --- | --- | --- |
| C-H | [C]#CCCC(=O)OCCO + [H] | 133.8 |
| C-C | [C]#C + [CH2]CC(=O)OCCO | 126.5 |
| O-H | C#CCCC(=O)OCC[O] + [H] | 107.3 |
| C-O | C#CCC[C]=O + [O]CCO | 100.4 |
| C-H | C#CCCC(=O)O[CH]CO + [H] | 99.6 |
| C-O | C#CCCC(=O)OC[CH2] + [OH] | 96.0 |
| C-H | C#CC[CH]C(=O)OCCO + [H] | 95.5 |
| C-C | C#CC[CH2] + O=[C]OCCO | 94.9 |
| C-H | C#CCCC(=O)OC[CH]O + [H] | 92.0 |
| C-O | C#CCCC([O])=O + [CH2]CO | 91.6 |
| C-H | C#C[CH]CC(=O)OCCO + [H] | 90.0 |
| C-C | C#CCCC(=O)O[CH2] + [CH2]O | 87.6 |
| C-C | C#C[CH2] + [CH2]C(=O)OCCO | 75.4 |

C#CCOC(=O)CBr:

| bond | radicals formed | bond dissociation enthalpy (kcal/mol) |
| --- | --- | --- |
| C-H | [C]#CCOC(=O)CBr + [H] | 133.8 |
| C-C | [C]#C + [CH2]OC(=O)CBr | 121.1 |
| C-O | C#CC[O] + O=[C]CBr | 97.5 |
| C-H | C#CCOC(=O)[CH]Br + [H] | 93.1 |
| C-C | C#CCO[C]=O + [CH2]Br | 89.4 |
| C-H | C#C[CH]OC(=O)CBr + [H] | 87.8 |
| C-O | C#C[CH2] + [O]C(=O)CBr | 74.9 |
| C-Br | C#CCOC([CH2])=O + [Br] | 62.6 |

C#CCOC(=O)CC(=O)OC:

| bond | radicals formed | bond dissociation enthalpy (kcal/mol) |
| --- | --- | --- |
| C-H | [C]#CCOC(=O)CC(=O)OC + [H] | 133.8 |
| C-C | [C]#C + [CH2]OC(=O)CC(=O)OC | 121.4 |
| C-O | C#CCOC(=O)C[C]=O + C[O] | 100.6 |
| C-O | C#CC[O] + COC(=O)C[C]=O | 100.1 |
| C-H | C#CCOC(=O)CC(=O)O[CH2] + [H] | 99.9 |
| C-H | C#CCOC(=O)[CH]C(=O)OC + [H] | 96.7 |
| C-O | C#CCOC(=O)CC([O])=O + [CH3] | 89.2 |
| C-H | C#C[CH]OC(=O)CC(=O)OC + [H] | 87.9 |
| C-C | C#CCO[C]=O + [CH2]C(=O)OC | 87.7 |
| C-C | C#CCOC([CH2])=O + CO[C]=O | 87.3 |
| C-O | C#C[CH2] + COC(=O)CC([O])=O | 75.8 |